Calculated positions (Å) and forces (eV/Å, ±0.009), distorted molecules. Atoms in the order of the SMILES, hydrogens last

Cc1ccc(C/N=C\S)cc1

Energy above the relaxed shape: 11.268 eV

atom x y z Fx Fy Fz
C1 -1.953 -2.858 -1.748 -11.628 -20.638 -14.393
C2 -1.429 -2.038 -1.152 14.359 25.061 15.693
C3 -1.651 -1.697 0.220 3.982 3.571 -1.842
C4 -1.005 -0.626 1.100 0.520 -0.799 -8.625
C5 -0.219 0.178 0.293 3.941 2.245 -0.267
C6 0.646 1.439 0.920 -8.599 -4.201 5.227
N7 1.725 1.855 0.394 7.208 4.893 -2.037
C8 2.392 2.742 1.102 4.620 -1.161 -10.770
S9 2.228 3.391 2.487 -5.142 -0.239 7.380
C10 0.312 -0.138 -1.089 -0.198 5.644 0.707
C11 -0.439 -0.889 -1.845 -3.952 -4.726 5.717
H12 -1.973 -3.742 -1.042 -1.003 0.037 -1.155
H13 -1.381 -3.269 -2.687 -1.155 0.759 1.341
H14 -2.998 -2.548 -2.074 0.767 -0.979 -0.018
H15 -2.036 -2.304 0.864 -3.171 -4.442 2.967
H16 -0.987 -0.569 2.103 -0.685 0.155 3.206
H17 -0.029 2.240 1.421 0.311 -0.677 -1.447
H18 0.873 0.957 1.861 0.342 -0.582 1.055
H19 3.444 3.413 0.466 -2.980 -2.512 1.497
H20 3.112 4.238 2.610 2.898 2.294 -0.407
H21 0.951 0.771 -1.716 -1.416 -2.807 2.363
H22 -0.386 -1.144 -2.769 0.981 -0.898 -6.189

[N-]=[N+]=NC(=O)c1ccccn1

Energy above the relaxed shape: 1.318 eV

atom x y z Fx Fy Fz
N1 -2.238 -3.920 1.885 4.472 5.441 -3.344
N2 -1.524 -3.082 1.361 -4.312 -6.048 3.362
N3 -0.678 -2.382 0.780 -0.332 0.362 0.606
C4 -1.086 -1.024 0.846 -2.807 0.769 -0.746
O5 -2.188 -0.650 1.265 1.920 -0.693 -0.088
C6 -0.203 -0.109 0.093 -1.279 1.134 1.589
C7 -0.526 1.252 0.000 3.056 -0.966 -0.978
C8 0.413 2.101 -0.542 0.367 0.218 -1.322
C9 1.647 1.615 -1.036 -1.239 -1.395 0.471
C10 1.787 0.249 -0.923 2.476 -3.303 -0.329
N11 0.886 -0.615 -0.326 3.600 0.269 -1.866
H12 -1.417 1.557 0.336 -3.155 1.248 1.115
H13 0.167 3.102 -0.835 -0.230 0.518 0.573
H14 2.387 2.168 -1.575 0.080 0.489 0.081
H15 2.781 -0.364 -1.302 -2.617 1.957 0.876

C[Si](C)(C)[C@@H]1O[C@@H]1B(O)O

Energy above the relaxed shape: 0.755 eV

atom x y z Fx Fy Fz
C1 -0.725 2.673 0.223 1.448 0.518 0.161
Si2 -0.326 0.878 0.325 0.878 -0.790 1.180
C3 -1.643 -0.011 1.243 -2.751 2.586 0.918
C4 1.333 0.571 1.270 -1.301 1.523 -1.558
C5 -0.297 0.214 -1.439 1.188 -0.545 1.042
O6 -1.062 -0.895 -1.780 0.014 -0.911 -0.332
C7 0.411 -1.105 -1.851 -2.826 4.106 -2.486
B8 0.940 -2.058 -0.903 1.971 -3.054 2.784
O9 2.280 -2.418 -0.966 -1.196 0.773 -0.296
O10 0.137 -2.661 0.051 0.079 0.428 -0.790
H11 -0.666 3.193 1.192 -0.377 -0.324 -0.273
H12 -1.674 2.806 -0.264 -0.384 0.355 -0.151
H13 0.091 3.135 -0.368 -0.577 -0.029 -0.037
H14 -1.872 0.476 2.260 0.556 -0.434 -1.369
H15 -2.649 0.045 0.718 1.177 -0.215 0.393
H16 -1.432 -0.993 1.477 0.484 -2.194 0.267
H17 1.285 1.106 2.202 0.009 -0.122 0.594
H18 2.106 1.042 0.683 0.491 0.122 -0.176
H19 1.558 -0.456 1.353 0.181 -1.111 0.419
H20 -0.301 1.021 -2.144 0.134 0.124 -0.925
H21 0.734 -1.032 -2.877 0.230 -0.243 -0.116
H22 2.442 -3.084 -0.314 0.300 -0.544 0.499
H23 -0.782 -2.444 -0.173 0.274 -0.018 0.253